## Computed bond dissociation enthalpy by substituent (gas phase, 298.15 K, ±2 kJ/mol)

substituent,molecule,product,bond dissociation enthalpy (kJ/mol)
dimethylamino,CN(C)c1cc2cccc([N+](=O)[O-])c2[nH]1,CN(C)c1cc2[c]ccc([N+](=O)[O-])c2[nH]1 + [H],474.4
aminomethyl,NCc1cc2cccc([N+](=O)[O-])c2[nH]1,NCc1cc2[c]ccc([N+](=O)[O-])c2[nH]1 + [H],474.1
tert-butyl,CC(C)(C)c1cc2cccc([N+](=O)[O-])c2[nH]1,CC(C)(C)c1cc2[c]ccc([N+](=O)[O-])c2[nH]1 + [H],474.3
amino,Nc1cc2cccc([N+](=O)[O-])c2[nH]1,Nc1cc2[c]ccc([N+](=O)[O-])c2[nH]1 + [H],474.5
trifluoromethyl,O=[N+]([O-])c1cccc2cc(C(F)(F)F)[nH]c12,O=[N+]([O-])c1cc[c]c2cc(C(F)(F)F)[nH]c12 + [H],476.6
acetyl,CC(=O)c1cc2cccc([N+](=O)[O-])c2[nH]1,CC(=O)c1cc2[c]ccc([N+](=O)[O-])c2[nH]1 + [H],475.7
cyano,N#Cc1cc2cccc([N+](=O)[O-])c2[nH]1,N#Cc1cc2[c]ccc([N+](=O)[O-])c2[nH]1 + [H],477.2
ethynyl,C#Cc1cc2cccc([N+](=O)[O-])c2[nH]1,C#Cc1cc2[c]ccc([N+](=O)[O-])c2[nH]1 + [H],475.7
methyl,Cc1cc2cccc([N+](=O)[O-])c2[nH]1,Cc1cc2[c]ccc([N+](=O)[O-])c2[nH]1 + [H],474.4
methoxy,COc1cc2cccc([N+](=O)[O-])c2[nH]1,COc1cc2[c]ccc([N+](=O)[O-])c2[nH]1 + [H],474.8
methylsulfonyl,CS(=O)(=O)c1cc2cccc([N+](=O)[O-])c2[nH]1,CS(=O)(=O)c1cc2[c]ccc([N+](=O)[O-])c2[nH]1 + [H],477.0
methoxycarbonyl,COC(=O)c1cc2cccc([N+](=O)[O-])c2[nH]1,COC(=O)c1cc2[c]ccc([N+](=O)[O-])c2[nH]1 + [H],475.9
hydroxymethyl,O=[N+]([O-])c1cccc2cc(CO)[nH]c12,O=[N+]([O-])c1cc[c]c2cc(CO)[nH]c12 + [H],474.7
phenyl,O=[N+]([O-])c1cccc2cc(-c3ccccc3)[nH]c12,O=[N+]([O-])c1cc[c]c2cc(-c3ccccc3)[nH]c12 + [H],474.9
chloro,O=[N+]([O-])c1cccc2cc(Cl)[nH]c12,O=[N+]([O-])c1cc[c]c2cc(Cl)[nH]c12 + [H],476.0
carbamoyl,NC(=O)c1cc2cccc([N+](=O)[O-])c2[nH]1,NC(=O)c1cc2[c]ccc([N+](=O)[O-])c2[nH]1 + [H],475.4
isopropyl,CC(C)c1cc2cccc([N+](=O)[O-])c2[nH]1,CC(C)c1cc2[c]ccc([N+](=O)[O-])c2[nH]1 + [H],474.2
ethyl,CCc1cc2cccc([N+](=O)[O-])c2[nH]1,CCc1cc2[c]ccc([N+](=O)[O-])c2[nH]1 + [H],474.4
hydroxy,O=[N+]([O-])c1cccc2cc(O)[nH]c12,O=[N+]([O-])c1cc[c]c2cc(O)[nH]c12 + [H],474.9
carboxy,O=C(O)c1cc2cccc([N+](=O)[O-])c2[nH]1,O=C(O)c1cc2[c]ccc([N+](=O)[O-])c2[nH]1 + [H],476.3

substituent,molecule,product,bond dissociation enthalpy (kJ/mol)
H,CCCCC=O,CCCC[C]=O + [H],372.9
silyl,CCC([SiH3])CC=O,CCC([SiH3])C[C]=O + [H],372.6
trifluoromethyl,CCC(CC=O)C(F)(F)F,CCC(C[C]=O)C(F)(F)F + [H],376.1
isopropyl,CCC(CC=O)C(C)C,CCC(C[C]=O)C(C)C + [H],372.5
carbamoyl,CCC(CC=O)C(N)=O,CCC(C[C]=O)C(N)=O + [H],378.0
2-furyl,CCC(CC=O)c1ccco1,CCC(C[C]=O)c1ccco1 + [H],373.4
bromo,CCC(Br)CC=O,CCC(Br)C[C]=O + [H],373.8

substituent,molecule,product,bond dissociation enthalpy (kJ/mol)
phenoxy,OB(O)CC(O)Oc1ccccc1,OB(O)C[CH]Oc1ccccc1 + [OH],416.1
4-methoxyphenyl,COc1ccc(C(O)CB(O)O)cc1,COc1ccc([CH]CB(O)O)cc1 + [OH],354.9
hydroxymethyl,OCC(O)CB(O)O,OC[CH]CB(O)O + [OH],403.1
propynyl,CC#CC(O)CB(O)O,CC#C[CH]CB(O)O + [OH],349.4
methoxy,COC(O)CB(O)O,CO[CH]CB(O)O + [OH],415.6
H,OCCB(O)O,[OH] + [CH2]CB(O)O,401.2
allyl,C=CCC(O)CB(O)O,C=CC[CH]CB(O)O + [OH],406.0
methoxycarbonyl,COC(=O)C(O)CB(O)O,COC(=O)[CH]CB(O)O + [OH],366.5